Bond dissociation enthalpy by substituent, computed (isolated molecules, 298.15 K, ±0.02 eV)

| substituent | molecule | product | bond dissociation enthalpy (eV) |
| --- | --- | --- | --- |
| bromo | CN(C)c1cc2cccc(Br)c2[nH]1 | CN(C)c1[c]c2cccc(Br)c2[nH]1 + [H] | 5.207 |
| amino | CN(C)c1cc2cccc(N)c2[nH]1 | CN(C)c1[c]c2cccc(N)c2[nH]1 + [H] | 5.160 |
| tert-butyl | CN(C)c1cc2cccc(C(C)(C)C)c2[nH]1 | CN(C)c1[c]c2cccc(C(C)(C)C)c2[nH]1 + [H] | 5.202 |
| formyl | CN(C)c1cc2cccc(C=O)c2[nH]1 | CN(C)c1[c]c2cccc(C=O)c2[nH]1 + [H] | 5.213 |
| vinyl | C=Cc1cccc2cc(N(C)C)[nH]c12 | C=Cc1cccc2[c]c(N(C)C)[nH]c12 + [H] | 5.203 |

| substituent | molecule | product | bond dissociation enthalpy (eV) |
| --- | --- | --- | --- |
| tert-butyl | CC(C)(C)N1CCC(Br)C1 | CC(C)(C)N1[CH]CC(Br)C1 + [H] | 3.885 |
| methylthio | CSN1CCC(Br)C1 | CSN1[CH]CC(Br)C1 + [H] | 3.987 |
| methoxycarbonyl | COC(=O)N1CCC(Br)C1 | COC(=O)N1[CH]CC(Br)C1 + [H] | 4.040 |
| carboxy | O=C(O)N1CCC(Br)C1 | O=C(O)N1[CH]CC(Br)C1 + [H] | 4.055 |
| amino | NN1CCC(Br)C1 | NN1[CH]CC(Br)C1 + [H] | 3.972 |

| substituent | molecule | product | bond dissociation enthalpy (eV) |
| --- | --- | --- | --- |
| dimethylamino | CC(CCl)CN(C)C | CC([CH]Cl)CN(C)C + [H] | 4.251 |
| hydroxy | CC(CO)CCl | CC([CH]Cl)CO + [H] | 4.278 |
| ethynyl | C#CCC(C)CCl | C#CCC(C)[CH]Cl + [H] | 4.261 |
| vinyl | C=CCC(C)CCl | C=CCC(C)[CH]Cl + [H] | 4.254 |
| cyano | CC(CCl)CC#N | CC([CH]Cl)CC#N + [H] | 4.265 |